Computed enthalpies of isomers (isolated molecules, 298.15 K)

C9H16O2 (±0.9 kJ/mol)

isomer	ΔH relative to the lowest isomer listed (kJ/mol)
COCCO/C=C\C1CCC1	7
COCCO/C=C/C1CCC1	0

C10H8ClNO4 (±3 kJ/mol)

isomer	ΔH relative to the lowest isomer listed (kJ/mol)
O=C(CCl)CC(=O)c1ccc([N+](=O)[O-])cc1	34
O=C1OC[C@@H](c2ccc([N+](=O)[O-])cc2)[C@@H]1Cl	0